## Computed bond lengths and angles (isolated molecules, atoms numbered as in the SMILES, hydrogens last)

### C[Si](C)(C)/C=C/[C@@H]1CO1

bond: length (Å)
C1-Si2: 1.868
Si2-C3: 1.868
Si2-C4: 1.869
Si2-C5: 1.860
C5=C6: 1.339
C6-C7: 1.482
C7-C8: 1.469
C8-O9: 1.427
O9-C7: 1.424

angle: value (degrees)
C1-Si2-C3: 110.0
C1-Si2-C4: 109.2
C1-Si2-C5: 108.9
C3-Si2-C4: 109.9
C3-Si2-C5: 109.5
C4-Si2-C5: 109.3
Si2-C5-C6: 124.3
C5-C6-C7: 124.1
C6-C7-C8: 121.2
C6-C7-O9: 116.9
C8-C7-O9: 59.1
C7-C8-O9: 58.9
C8-O9-C7: 62.0

### C[Si](C)(C)/C=C\[C@@H]1CO1

bond: length (Å)
C1-Si2: 1.874
Si2-C3: 1.866
Si2-C4: 1.869
Si2-C5: 1.881
C5=C6: 1.340
C6-C7: 1.478
C7-C8: 1.468
C8-O9: 1.429
O9-C7: 1.426

angle: value (degrees)
C1-Si2-C3: 108.2
C1-Si2-C4: 107.7
C1-Si2-C5: 103.8
C3-Si2-C4: 111.6
C3-Si2-C5: 112.1
C4-Si2-C5: 113.0
Si2-C5-C6: 131.9
C5-C6-C7: 126.3
C6-C7-C8: 120.8
C6-C7-O9: 117.5
C8-C7-O9: 59.2
C7-C8-O9: 58.9
C8-O9-C7: 61.9

### C[Si](C)(C)/C=C/CCO

bond: length (Å)
C1-Si2: 1.869
Si2-C3: 1.868
Si2-C4: 1.867
Si2-C5: 1.864
C5=C6: 1.341
C6-C7: 1.498
C7-C8: 1.526
C8-O9: 1.415

angle: value (degrees)
C1-Si2-C3: 109.2
C1-Si2-C4: 110.0
C1-Si2-C5: 108.9
C3-Si2-C4: 110.2
C3-Si2-C5: 109.1
C4-Si2-C5: 109.4
Si2-C5-C6: 124.7
C5-C6-C7: 125.1
C6-C7-C8: 110.4
C7-C8-O9: 111.9

### C[Si](C)(C)/C=C/N

bond: length (Å)
C1-Si2: 1.871
Si2-C3: 1.871
Si2-C4: 1.871
Si2-C5: 1.847
C5=C6: 1.344
C6-N7: 1.387

angle: value (degrees)
C1-Si2-C3: 109.4
C1-Si2-C4: 108.4
C1-Si2-C5: 110.1
C3-Si2-C4: 109.2
C3-Si2-C5: 109.6
C4-Si2-C5: 110.1
Si2-C5-C6: 123.3
C5-C6-N7: 126.3

### C[Si](C)(C)/C=C\N

bond: length (Å)
C1-Si2: 1.867
Si2-C3: 1.871
Si2-C4: 1.876
Si2-C5: 1.855
C5=C6: 1.345
C6-N7: 1.388

angle: value (degrees)
C1-Si2-C3: 109.6
C1-Si2-C4: 108.7
C1-Si2-C5: 108.0
C3-Si2-C4: 108.6
C3-Si2-C5: 110.7
C4-Si2-C5: 111.2
Si2-C5-C6: 127.0
C5-C6-N7: 126.3

### C[Si](C)(C)/C=C/c1ccccc1

bond: length (Å)
C1-Si2: 1.867
Si2-C3: 1.869
Si2-C4: 1.869
Si2-C5: 1.860
C5=C6: 1.344
C6-C7: 1.471
C7:C8: 1.400
C8:C9: 1.387
C9:C10: 1.394
C10:C11: 1.389
C11:C12: 1.391
C12:C7: 1.397

angle: value (degrees)
C1-Si2-C3: 110.1
C1-Si2-C4: 110.0
C1-Si2-C5: 109.6
C3-Si2-C4: 109.0
C3-Si2-C5: 109.1
C4-Si2-C5: 109.1
Si2-C5-C6: 124.2
C5-C6-C7: 127.1
C6-C7-C8: 122.8
C6-C7-C12: 118.9
C8-C7-C12: 118.3
C7-C8-C9: 120.8
C8-C9-C10: 120.4
C9-C10-C11: 119.5